Computed geometry (isolated molecules, Å, at the energy minimum):

28
C13H14O
H -2.558 0.588 -1.208
H 0.814 -1.213 -0.513
H -0.920 -0.976 3.857
C -1.614 -0.898 3.031
C -3.379 -0.687 0.911
H -4.754 -1.784 2.132
H -3.175 -1.983 4.034
H 1.554 2.061 -1.606
C 3.499 0.158 -2.154
H 3.881 -0.781 -2.536
C -3.765 -1.352 2.066
H 2.413 1.786 -0.090
C -1.225 -0.230 1.876
C -0.601 1.064 -0.871
C -2.104 -0.119 0.789
C 2.282 0.062 -1.350
C 4.156 1.290 -2.434
H 2.141 -2.029 -1.516
C -1.766 0.536 -0.473
H 3.826 2.255 -2.078
C 1.714 1.340 -0.797
H -0.493 1.482 -1.866
C -2.880 -1.463 3.133
H 5.054 1.272 -3.034
C 1.709 -1.125 -1.111
O 0.504 1.147 -0.086
H -4.070 -0.607 0.082
H -0.242 0.208 1.813

Structure: C=CC(=C)CO/C=C\c1ccccc1

23
C8H10O5
C -0.477 0.799 -0.386
H -0.253 3.285 2.162
C 0.964 -0.298 -2.097
H 0.321 -3.955 -1.081
C 1.525 -2.556 -2.130
H -2.403 1.345 1.115
O -0.741 -0.138 0.323
H -1.085 0.392 2.929
H 0.169 1.423 3.801
C -0.951 2.457 2.212
C 0.351 0.781 -1.602
C -1.772 2.221 0.978
H 1.764 -4.645 -1.882
H -2.385 3.090 0.758
O 0.890 -1.514 -1.495
O -1.693 2.375 3.425
H 1.911 -3.690 -0.386
H 0.464 1.710 -2.138
O 2.108 -2.438 -3.168
O -0.931 2.056 -0.171
C 1.370 -3.804 -1.324
C -0.700 1.375 3.158
H 1.553 -0.269 -3.001

Structure: CC(=O)O/C=C\C(=O)OC[C@@H]1CO1